Calculated effects of one substituent (gas phase, 298.15 K, machine-learned potential, ±2 kJ/mol):

Addition of hydrogen cyanide to the carbonyl group with C#N

substituent,molecule,product,reaction enthalpy (kJ/mol)
carbamoyl,NC(=O)CC(=O)C(O)S,N#CC(O)(CC(N)=O)C(O)S,-57.4
trifluoromethoxy,O=C(COC(F)(F)F)C(O)S,N#CC(O)(COC(F)(F)F)C(O)S,-52.8
methyl,CCC(=O)C(O)S,CCC(O)(C#N)C(O)S,-46.7
H,CC(=O)C(O)S,CC(O)(C#N)C(O)S,-46.5
phenyl,O=C(Cc1ccccc1)C(O)S,N#CC(O)(Cc1ccccc1)C(O)S,-42.8
chloromethyl,O=C(CCCl)C(O)S,N#CC(O)(CCCl)C(O)S,-41.1
silyl,O=C(C[SiH3])C(O)S,N#CC(O)(C[SiH3])C(O)S,-37.7

Bond dissociation enthalpy

substituent,molecule,product,bond dissociation enthalpy (kJ/mol)
trimethylsilyl,C[Si](C)(C)C(O)CCO,C[Si](C)(C)C([O])CCO + [H],392.1
tert-butyl,CC(C)(C)C(O)CCO,CC(C)(C)C([O])CCO + [H],441.8
amino,NC(O)CCO,NC([O])CCO + [H],443.4
4-methoxyphenyl,COc1ccc(C(O)CCO)cc1,COc1ccc(C([O])CCO)cc1 + [H],445.3
hydroxy,OCCC(O)O,[O]C(O)CCO + [H],447.1
chloro,OCCC(O)Cl,[O]C(Cl)CCO + [H],448.1
fluoromethyl,OCCC(O)CF,[O]C(CF)CCO + [H],456.5
2-oxopropyl,CC(=O)CC(O)CCO,CC(=O)CC([O])CCO + [H],460.8

Proton affinity

substituent,molecule,product,proton affinity (kJ/mol)
bromo,O=C(NCO)NCBr,OCNC(=[OH+])NCBr,881.0
mercapto,O=C(NCO)NCS,OCNC(=[OH+])NCS,896.2
vinyl,C=CCNC(=O)NCO,C=CCNC(=[OH+])NCO,911.0
methylthio,CSCNC(=O)NCO,CSCNC(=[OH+])NCO,911.7
isopropyl,CC(C)CNC(=O)NCO,CC(C)CNC(=[OH+])NCO,914.7
tert-butyl,CC(C)(C)CNC(=O)NCO,CC(C)(C)CNC(=[OH+])NCO,916.7
acetyl,CC(=O)CNC(=O)NCO,CC(=O)CNC(=[OH+])NCO,919.7
carbamoyl,NC(=O)CNC(=O)NCO,NC(=O)CNC(=[OH+])NCO,937.6